**Reaction enthalpies from bond strengths (computed, isolated molecules, 298.15 K, bond dissociation enthalpies in kJ/mol, ±2 kJ/mol)**

COCSCC(=O)OC + OO → COC(=O)CSCO + COO: ΔH -18 kJ/mol
  broken: C-O in COCSCC(=O)OC 335, O-O in OO 210
  formed: C-O in COC(=O)CSCO 379, O-O in COO 184